Computed geometry of CCO[C@]1([N+](=O)[O-])CC[C@H]2OCN[C@]2(/C(=N/O/C=C\SC)OC)C1, C14H23N3O6S (gas phase, Å, at the energy minimum):

Rotational constants (GHz): 0.363, 0.128, 0.109

47
C14H23N3O6S
H -1.864 -2.376 1.474
H -0.563 -0.975 -1.607
N 1.806 -1.532 -0.633
H 1.597 1.843 -0.548
C -0.725 -1.544 -0.695
N -2.658 -0.361 0.378
H 2.530 7.152 -0.260
H 0.874 7.677 0.081
C 0.570 -2.931 1.066
H -0.024 -2.579 3.099
H -3.935 -0.939 1.962
C 0.762 -4.701 -3.201
O 0.878 0.440 0.819
C -1.036 3.988 0.616
O -0.294 2.856 0.794
H -1.050 6.064 0.473
O 1.789 -0.808 -1.621
H -1.519 -2.267 -0.882
H 0.787 -1.191 2.373
H -2.105 3.843 0.577
H 0.631 -4.655 -4.281
S 1.293 5.383 0.690
H 1.577 -3.293 1.252
C -1.253 -1.495 1.728
N -1.087 1.724 0.541
C 0.523 -2.372 -0.356
H -0.087 -3.802 1.028
H 1.199 -2.600 -2.984
H -2.789 0.540 -0.061
C 1.482 6.867 -0.315
O 2.781 -1.705 0.075
H 1.972 2.185 1.156
H -3.358 0.753 2.080
C -0.424 0.629 0.606
O -1.993 -0.676 2.604
C -3.092 -0.264 1.797
H 1.779 -5.022 -2.987
O 0.673 -3.491 -1.182
C 0.502 -3.343 -2.596
C -1.228 -0.660 0.449
H 0.072 -5.439 -2.797
C 0.088 -1.999 2.183
C -0.437 5.177 0.549
C 1.870 1.408 0.408
H 1.216 6.669 -1.350
H 2.783 0.830 0.311
H -0.515 -3.011 -2.814